Computed deprotonation enthalpies (isolated molecules, 298.15 K, ±2 kJ/mol)

O=C1CCCCN1

ion formed: atom, deprotonation enthalpy (kJ/mol)
O=C1CCCC[N-]1: N, 1534
O=C1[CH-]CCCN1: C, 1576

CC(=O)C(=O)n1ncc(C#N)c1C

[CH2-]C(=O)C(=O)n1ncc(C#N)c1C: C, 1423

Nc1cc2c(cc1NCc1cccnn1)CCNC2

Nc1cc2c(cc1[N-]Cc1cccnn1)CCNC2: N, 1470
[NH-]c1cc2c(cc1NCc1cccnn1)CCNC2: N, 1485
Nc1cc2c(cc1NCc1cccnn1)CC[N-]C2: N, 1608

C#Cc1cocc1Cl

[C-]#Cc1cocc1Cl: C, 1543

CS(=O)C=NC(=O)CCCO

CS(=O)C=NC(=O)[CH-]CCO: C, 1422
[CH2-]S(=O)C=NC(=O)CCCO: C, 1467

CC(=O)Nc1cc(C#N)cc([N+](=O)[O-])c1

CC(=O)[N-]c1cc(C#N)cc([N+](=O)[O-])c1: N, 1371
[CH2-]C(=O)Nc1cc(C#N)cc([N+](=O)[O-])c1: C, 1463

Cc1ccc(C(N)(O)Cc2ccc(N)cc2)cc1

Cc1ccc(C(N)(O)Cc2ccc([NH-])cc2)cc1: N, 1503
Cc1ccc(C(N)([O-])Cc2ccc(N)cc2)cc1: O, 1512
Cc1ccc(C([NH-])(O)Cc2ccc(N)cc2)cc1: N, 1571

C=CCNC(=O)C(C#N)C[N+](=O)[O-]

C=CCNC(=O)[C-](C#N)C[N+](=O)[O-]: C, 1369
C=CCNC(=O)C(C#N)[CH-][N+](=O)[O-]: C, 1386
C=CC[N-]C(=O)C(C#N)C[N+](=O)[O-]: N, 1406

C#CCNC(=O)CC(F)F

C#CC[N-]C(=O)CC(F)F: N, 1445
C#CCNC(=O)[CH-]C(F)F: C, 1485
[C-]#CCNC(=O)CC(F)F: C, 1532

COc1cccc(S)n1

COc1cccc([S-])n1: S, 1416